Computed bond dissociation enthalpy by substituent (gas phase, 298.15 K, machine-learned potential, ±0.5 kcal/mol):

{"substituent": "vinyl", "molecule": "C=CCNC(=O)c1ccccc1", "product": "[CH2]C=C + [NH]C(=O)c1ccccc1", "bond_dissociation_enthalpy_kcal_per_mol": 79.5}
{"substituent": "phenyl", "molecule": "O=C(NCc1ccccc1)c1ccccc1", "product": "[NH]C(=O)c1ccccc1 + [CH2]c1ccccc1", "bond_dissociation_enthalpy_kcal_per_mol": 82.2}
{"substituent": "methylthio", "molecule": "CSCNC(=O)c1ccccc1", "product": "[CH2]SC + [NH]C(=O)c1ccccc1", "bond_dissociation_enthalpy_kcal_per_mol": 87.8}
{"substituent": "formyl", "molecule": "O=CCNC(=O)c1ccccc1", "product": "[CH2]C=O + [NH]C(=O)c1ccccc1", "bond_dissociation_enthalpy_kcal_per_mol": 88.3}
{"substituent": "mercapto", "molecule": "O=C(NCS)c1ccccc1", "product": "[NH]C(=O)c1ccccc1 + [CH2]S", "bond_dissociation_enthalpy_kcal_per_mol": 89.2}
{"substituent": "amino", "molecule": "NCNC(=O)c1ccccc1", "product": "[CH2]N + [NH]C(=O)c1ccccc1", "bond_dissociation_enthalpy_kcal_per_mol": 91.0}
{"substituent": "methoxy", "molecule": "COCNC(=O)c1ccccc1", "product": "[CH2]OC + [NH]C(=O)c1ccccc1", "bond_dissociation_enthalpy_kcal_per_mol": 94.6}
{"substituent": "isopropyl", "molecule": "CC(C)CNC(=O)c1ccccc1", "product": "[CH2]C(C)C + [NH]C(=O)c1ccccc1", "bond_dissociation_enthalpy_kcal_per_mol": 95.3}
{"substituent": "nitro", "molecule": "O=C(NC[N+](=O)[O-])c1ccccc1", "product": "[NH]C(=O)c1ccccc1 + [CH2][N+](=O)[O-]", "bond_dissociation_enthalpy_kcal_per_mol": 95.4}
{"substituent": "hydroxymethyl", "molecule": "O=C(NCCO)c1ccccc1", "product": "[NH]C(=O)c1ccccc1 + [CH2]CO", "bond_dissociation_enthalpy_kcal_per_mol": 96.7}
{"substituent": "benzyl", "molecule": "O=C(NCCc1ccccc1)c1ccccc1", "product": "[NH]C(=O)c1ccccc1 + [CH2]Cc1ccccc1", "bond_dissociation_enthalpy_kcal_per_mol": 96.8}
{"substituent": "fluoro", "molecule": "O=C(NCF)c1ccccc1", "product": "[NH]C(=O)c1ccccc1 + [CH2]F", "bond_dissociation_enthalpy_kcal_per_mol": 99.1}